Bond lengths and angles, computed (gas phase, atoms numbered as in the SMILES, hydrogens last)

C#C/C(C[N+](=O)[O-])=N\C

| bond | length (Å) |
| --- | --- |
| C1#C2 | 1.207 |
| C2-C3 | 1.441 |
| C3-C4 | 1.501 |
| C4-N5 | 1.500 |
| N5=O6 | 1.219 |
| N5-O7 | 1.220 |
| C3=N8 | 1.273 |
| N8-C9 | 1.448 |

| angle | value (degrees) |
| --- | --- |
| C1-C2-C3 | 176.6 |
| C2-C3-C4 | 116.0 |
| C2-C3-N8 | 126.2 |
| C4-C3-N8 | 117.7 |
| C3-C4-N5 | 111.5 |
| C4-N5-O6 | 117.5 |
| C4-N5-O7 | 116.7 |
| O6-N5-O7 | 125.8 |
| C3-N8-C9 | 119.3 |

C#C/C(Cc1ccc(N)cc1)=N/C

| bond | length (Å) |
| --- | --- |
| C1#C2 | 1.207 |
| C2-C3 | 1.441 |
| C3-C4 | 1.519 |
| C4-C5 | 1.511 |
| C5:C6 | 1.395 |
| C6:C7 | 1.387 |
| C7:C8 | 1.396 |
| C8-N9 | 1.398 |
| C8:C10 | 1.395 |
| C10:C11 | 1.389 |
| C3=N12 | 1.277 |
| N12-C13 | 1.451 |
| C11:C5 | 1.392 |

| angle | value (degrees) |
| --- | --- |
| C1-C2-C3 | 176.2 |
| C2-C3-C4 | 115.9 |
| C2-C3-N12 | 117.6 |
| C4-C3-N12 | 126.5 |
| C3-C4-C5 | 112.7 |
| C4-C5-C6 | 121.1 |
| C4-C5-C11 | 121.0 |
| C6-C5-C11 | 117.9 |
| C5-C6-C7 | 121.2 |
| C6-C7-C8 | 120.6 |
| C7-C8-N9 | 120.6 |
| C7-C8-C10 | 118.5 |
| N9-C8-C10 | 120.8 |
| C8-C10-C11 | 120.4 |

C#C/C(Cc1ccc(N)cc1)=N\C

| bond | length (Å) |
| --- | --- |
| C1#C2 | 1.207 |
| C2-C3 | 1.446 |
| C3-C4 | 1.508 |
| C4-C5 | 1.508 |
| C5:C6 | 1.391 |
| C6:C7 | 1.390 |
| C7:C8 | 1.394 |
| C8-N9 | 1.399 |
| C8:C10 | 1.397 |
| C10:C11 | 1.386 |
| C3=N12 | 1.276 |
| N12-C13 | 1.449 |
| C11:C5 | 1.395 |

| angle | value (degrees) |
| --- | --- |
| C1-C2-C3 | 177.1 |
| C2-C3-C4 | 115.6 |
| C2-C3-N12 | 124.8 |
| C4-C3-N12 | 119.6 |
| C3-C4-C5 | 111.2 |
| C4-C5-C6 | 121.8 |
| C4-C5-C11 | 120.1 |
| C6-C5-C11 | 118.1 |
| C5-C6-C7 | 121.2 |
| C6-C7-C8 | 120.4 |
| C7-C8-N9 | 120.8 |
| C7-C8-C10 | 118.7 |
| N9-C8-C10 | 120.5 |
| C8-C10-C11 | 120.4 |